Computed conformers (gas phase, atoms numbered as in the SMILES, hydrogens last, from a machine-learned potential, ±0.1 kcal/mol)

**N#Cc1ccc(CC(=O)/C=C/C=O)cc1**

| conformer | shape | relative energy (kcal/mol) |
| --- | --- | --- |
| 1 | C5-C6-C7-C8 126°; C6-C7-C8-O9 98°; C7-C8-C10-C11 1°; C10-C11-C12-O13 180° | 0.00 |
| 2 | C5-C6-C7-C8 58°; C6-C7-C8-O9 -96°; C7-C8-C10-C11 2°; C10-C11-C12-O13 -180° | 0.01 |
| 3 | C5-C6-C7-C8 -117°; C6-C7-C8-O9 -112°; C7-C8-C10-C11 180°; C10-C11-C12-O13 180° | 0.54 |
| 4 | C5-C6-C7-C8 121°; C6-C7-C8-O9 113°; C7-C8-C10-C11 -177°; C10-C11-C12-O13 -179° | 0.54 |
| 5 | C5-C6-C7-C8 89°; C6-C7-C8-O9 -1°; C7-C8-C10-C11 1°; C10-C11-C12-O13 -180° | 0.58 |

**CC(=O)NC(=O)CCC(=O)C1CCC1**

| conformer | shape | relative energy (kcal/mol) |
| --- | --- | --- |
| 1 | C1-C2-N4-C5 -1°; C2-N4-C5-O6 0°; N4-C5-C7-C8 -164°; C5-C7-C8-C9 65°; C7-C8-C9-O10 17° | 0.00 |
| 2 | C1-C2-N4-C5 177°; C2-N4-C5-O6 177°; N4-C5-C7-C8 -173°; C5-C7-C8-C9 66°; C7-C8-C9-O10 20° | 0.52 |
| 3 | C1-C2-N4-C5 -3°; C2-N4-C5-O6 2°; N4-C5-C7-C8 146°; C5-C7-C8-C9 -66°; C7-C8-C9-O10 2° | 0.69 |
| 4 | C1-C2-N4-C5 -3°; C2-N4-C5-O6 0°; N4-C5-C7-C8 76°; C5-C7-C8-C9 -85°; C7-C8-C9-O10 5°; hydrogen bond N4-H···O10 2.03 Å | 0.97 |
| 5 | C1-C2-N4-C5 178°; C2-N4-C5-O6 177°; N4-C5-C7-C8 -173°; C5-C7-C8-C9 67°; C7-C8-C9-O10 20° | 1.98 |

**CC(C)[C@@H]1CC[C@H]1C[C@@H]1C[C@@]2(CN)CC[C@@H]12**

| conformer | shape | relative energy (kcal/mol) |
| --- | --- | --- |
| 1 | C1-C2-C4-C5 170°; C6-C7-C8-C9 -68°; C7-C8-C9-C10 -70°; C10-C11-C12-N13 69°; C11-C12-N13-H37 -59° | 0.00 |
| 2 | C1-C2-C4-C5 170°; C6-C7-C8-C9 -71°; C7-C8-C9-C10 -74°; C10-C11-C12-N13 71°; C11-C12-N13-H37 -59° | 0.03 |
| 3 | C1-C2-C4-C5 169°; C6-C7-C8-C9 -69°; C7-C8-C9-C10 -74°; C10-C11-C12-N13 -165°; C11-C12-N13-H37 -63° | 0.17 |
| 4 | C1-C2-C4-C5 171°; C6-C7-C8-C9 -72°; C7-C8-C9-C10 180°; C10-C11-C12-N13 -166°; C11-C12-N13-H37 68° | 0.47 |
| 5 | C1-C2-C4-C5 171°; C6-C7-C8-C9 -71°; C7-C8-C9-C10 180°; C10-C11-C12-N13 -167°; C11-C12-N13-H37 -72° | 1.03 |

**CC(C)[C@@H]1CC[C@H]1C[C@@H]1C[C@]2(CN)CC[C@H]12**

| conformer | shape | relative energy (kcal/mol) |
| --- | --- | --- |
| 1 | C1-C2-C4-C5 171°; C6-C7-C8-C9 -70°; C7-C8-C9-C10 176°; C10-C11-C12-N13 166°; C11-C12-N13-H37 176° | 0.00 |
| 2 | C1-C2-C4-C5 169°; C6-C7-C8-C9 -67°; C7-C8-C9-C10 -69°; C10-C11-C12-N13 -72°; C11-C12-N13-H37 -59° | 0.06 |
| 3 | C1-C2-C4-C5 171°; C6-C7-C8-C9 -70°; C7-C8-C9-C10 175°; C10-C11-C12-N13 -70°; C11-C12-N13-H37 179° | 0.25 |
| 4 | C1-C2-C4-C5 57°; C6-C7-C8-C9 171°; C7-C8-C9-C10 166°; C10-C11-C12-N13 53°; C11-C12-N13-H37 68° | 0.61 |
| 5 | C1-C2-C4-C5 -67°; C6-C7-C8-C9 170°; C7-C8-C9-C10 167°; C10-C11-C12-N13 165°; C11-C12-N13-H37 -68° | 0.78 |